Bond lengths and angles (computed, isolated molecules, atoms numbered as in the SMILES, hydrogens last):

CS[C@H](C#N)C[SiH3]

{"bond": "C1-S2", "length_angstrom": 1.799}
{"bond": "S2-C3", "length_angstrom": 1.818}
{"bond": "C3-C4", "length_angstrom": 1.465}
{"bond": "C4#N5", "length_angstrom": 1.157}
{"bond": "C3-C6", "length_angstrom": 1.532}
{"bond": "C6-Si7", "length_angstrom": 1.884}
{"bond": "C1-H8", "length_angstrom": 1.088}
{"bond": "C1-H9", "length_angstrom": 1.087}
{"bond": "C1-H10", "length_angstrom": 1.087}
{"bond": "C3-H11", "length_angstrom": 1.091}
{"bond": "C6-H12", "length_angstrom": 1.092}
{"bond": "C6-H13", "length_angstrom": 1.091}
{"bond": "Si7-H14", "length_angstrom": 1.473}
{"bond": "Si7-H15", "length_angstrom": 1.476}
{"bond": "Si7-H16", "length_angstrom": 1.476}

{"angle": "C1-S2-C3", "value_degrees": 100.0}
{"angle": "S2-C3-C4", "value_degrees": 110.1}
{"angle": "S2-C3-C6", "value_degrees": 113.9}
{"angle": "C4-C3-C6", "value_degrees": 111.1}
{"angle": "C3-C4-N5", "value_degrees": 177.0}
{"angle": "C3-C6-Si7", "value_degrees": 113.3}

CO[C@H](N)C(=O)N1CC[C@H](N(C)C)[C@H](Br)C1

{"bond": "C1-O2", "length_angstrom": 1.417}
{"bond": "O2-C3", "length_angstrom": 1.402}
{"bond": "C3-N4", "length_angstrom": 1.435}
{"bond": "C3-C5", "length_angstrom": 1.544}
{"bond": "C5=O6", "length_angstrom": 1.218}
{"bond": "C5-N7", "length_angstrom": 1.361}
{"bond": "N7-C8", "length_angstrom": 1.451}
{"bond": "C8-C9", "length_angstrom": 1.523}
{"bond": "C9-C10", "length_angstrom": 1.528}
{"bond": "C10-N11", "length_angstrom": 1.457}
{"bond": "N11-C12", "length_angstrom": 1.454}
{"bond": "N11-C13", "length_angstrom": 1.455}
{"bond": "C10-C14", "length_angstrom": 1.529}
{"bond": "C14-Br15", "length_angstrom": 1.955}
{"bond": "C14-C16", "length_angstrom": 1.522}
{"bond": "C16-N7", "length_angstrom": 1.442}
{"bond": "C1-H17", "length_angstrom": 1.090}
{"bond": "C1-H18", "length_angstrom": 1.095}
{"bond": "C1-H19", "length_angstrom": 1.086}
{"bond": "C3-H20", "length_angstrom": 1.096}
{"bond": "N4-H21", "length_angstrom": 1.013}
{"bond": "N4-H22", "length_angstrom": 1.012}
{"bond": "C8-H23", "length_angstrom": 1.085}
{"bond": "C8-H24", "length_angstrom": 1.095}
{"bond": "C9-H25", "length_angstrom": 1.088}
{"bond": "C9-H26", "length_angstrom": 1.091}
{"bond": "C10-H27", "length_angstrom": 1.111}
{"bond": "C12-H28", "length_angstrom": 1.087}
{"bond": "C12-H29", "length_angstrom": 1.102}
{"bond": "C12-H30", "length_angstrom": 1.087}
{"bond": "C13-H31", "length_angstrom": 1.088}
{"bond": "C13-H32", "length_angstrom": 1.086}
{"bond": "C13-H33", "length_angstrom": 1.102}
{"bond": "C14-H34", "length_angstrom": 1.086}
{"bond": "C16-H35", "length_angstrom": 1.097}
{"bond": "C16-H36", "length_angstrom": 1.082}

{"angle": "C1-O2-C3", "value_degrees": 113.0}
{"angle": "O2-C3-N4", "value_degrees": 110.6}
{"angle": "O2-C3-C5", "value_degrees": 110.9}
{"angle": "N4-C3-C5", "value_degrees": 108.2}
{"angle": "C3-C5-O6", "value_degrees": 120.5}
{"angle": "C3-C5-N7", "value_degrees": 117.0}
{"angle": "O6-C5-N7", "value_degrees": 122.5}
{"angle": "C5-N7-C8", "value_degrees": 120.0}
{"angle": "C5-N7-C16", "value_degrees": 126.2}
{"angle": "C8-N7-C16", "value_degrees": 113.7}
{"angle": "N7-C8-C9", "value_degrees": 110.6}
{"angle": "C8-C9-C10", "value_degrees": 111.8}
{"angle": "C9-C10-N11", "value_degrees": 112.1}
{"angle": "C9-C10-C14", "value_degrees": 110.1}

CO[C@H](N)C(=O)N1CC[C@H](N(C)C)[C@@H](Br)C1

{"bond": "C1-O2", "length_angstrom": 1.420}
{"bond": "O2-C3", "length_angstrom": 1.421}
{"bond": "C3-N4", "length_angstrom": 1.427}
{"bond": "C3-C5", "length_angstrom": 1.546}
{"bond": "C5=O6", "length_angstrom": 1.224}
{"bond": "C5-N7", "length_angstrom": 1.355}
{"bond": "N7-C8", "length_angstrom": 1.456}
{"bond": "C8-C9", "length_angstrom": 1.523}
{"bond": "C9-C10", "length_angstrom": 1.528}
{"bond": "C10-N11", "length_angstrom": 1.470}
{"bond": "N11-C12", "length_angstrom": 1.458}
{"bond": "N11-C13", "length_angstrom": 1.457}
{"bond": "C10-C14", "length_angstrom": 1.536}
{"bond": "C14-Br15", "length_angstrom": 1.955}
{"bond": "C14-C16", "length_angstrom": 1.519}
{"bond": "C16-N7", "length_angstrom": 1.449}
{"bond": "C1-H17", "length_angstrom": 1.093}
{"bond": "C1-H18", "length_angstrom": 1.086}
{"bond": "C1-H19", "length_angstrom": 1.089}
{"bond": "C3-H20", "length_angstrom": 1.091}
{"bond": "N4-H21", "length_angstrom": 1.005}
{"bond": "N4-H22", "length_angstrom": 1.012}
{"bond": "C8-H23", "length_angstrom": 1.082}
{"bond": "C8-H24", "length_angstrom": 1.094}
{"bond": "C9-H25", "length_angstrom": 1.090}
{"bond": "C9-H26", "length_angstrom": 1.088}
{"bond": "C10-H27", "length_angstrom": 1.101}
{"bond": "C12-H28", "length_angstrom": 1.086}
{"bond": "C12-H29", "length_angstrom": 1.088}
{"bond": "C12-H30", "length_angstrom": 1.100}
{"bond": "C13-H31", "length_angstrom": 1.086}
{"bond": "C13-H32", "length_angstrom": 1.088}
{"bond": "C13-H33", "length_angstrom": 1.100}
{"bond": "C14-H34", "length_angstrom": 1.084}
{"bond": "C16-H35", "length_angstrom": 1.094}
{"bond": "C16-H36", "length_angstrom": 1.085}

{"angle": "C1-O2-C3", "value_degrees": 113.3}
{"angle": "O2-C3-N4", "value_degrees": 113.0}
{"angle": "O2-C3-C5", "value_degrees": 110.1}
{"angle": "N4-C3-C5", "value_degrees": 109.1}
{"angle": "C3-C5-O6", "value_degrees": 120.2}
{"angle": "C3-C5-N7", "value_degrees": 117.1}
{"angle": "O6-C5-N7", "value_degrees": 122.6}
{"angle": "C5-N7-C8", "value_degrees": 126.5}
{"angle": "C5-N7-C16", "value_degrees": 119.3}
{"angle": "C8-N7-C16", "value_degrees": 114.2}
{"angle": "N7-C8-C9", "value_degrees": 109.4}
{"angle": "C8-C9-C10", "value_degrees": 111.9}
{"angle": "C9-C10-N11", "value_degrees": 112.9}
{"angle": "C9-C10-C14", "value_degrees": 108.6}

CO[C@H](N)C(=O)N1CC[C@@H](N(C)C)[C@H](Br)C1

{"bond": "C1-O2", "length_angstrom": 1.417}
{"bond": "O2-C3", "length_angstrom": 1.425}
{"bond": "C3-N4", "length_angstrom": 1.426}
{"bond": "C3-C5", "length_angstrom": 1.543}
{"bond": "C5=O6", "length_angstrom": 1.223}
{"bond": "C5-N7", "length_angstrom": 1.357}
{"bond": "N7-C8", "length_angstrom": 1.455}
{"bond": "C8-C9", "length_angstrom": 1.522}
{"bond": "C9-C10", "length_angstrom": 1.539}
{"bond": "C10-N11", "length_angstrom": 1.455}
{"bond": "N11-C12", "length_angstrom": 1.449}
{"bond": "N11-C13", "length_angstrom": 1.450}
{"bond": "C10-C14", "length_angstrom": 1.525}
{"bond": "C14-Br15", "length_angstrom": 1.944}
{"bond": "C14-C16", "length_angstrom": 1.524}
{"bond": "C16-N7", "length_angstrom": 1.453}
{"bond": "C1-H17", "length_angstrom": 1.089}
{"bond": "C1-H18", "length_angstrom": 1.086}
{"bond": "C1-H19", "length_angstrom": 1.095}
{"bond": "C3-H20", "length_angstrom": 1.090}
{"bond": "N4-H21", "length_angstrom": 1.005}
{"bond": "N4-H22", "length_angstrom": 1.012}
{"bond": "C8-H23", "length_angstrom": 1.083}
{"bond": "C8-H24", "length_angstrom": 1.094}
{"bond": "C9-H25", "length_angstrom": 1.091}
{"bond": "C9-H26", "length_angstrom": 1.091}
{"bond": "C10-H27", "length_angstrom": 1.096}
{"bond": "C12-H28", "length_angstrom": 1.100}
{"bond": "C12-H29", "length_angstrom": 1.089}
{"bond": "C12-H30", "length_angstrom": 1.089}
{"bond": "C13-H31", "length_angstrom": 1.089}
{"bond": "C13-H32", "length_angstrom": 1.088}
{"bond": "C13-H33", "length_angstrom": 1.099}
{"bond": "C14-H34", "length_angstrom": 1.088}
{"bond": "C16-H35", "length_angstrom": 1.093}
{"bond": "C16-H36", "length_angstrom": 1.084}

{"angle": "C1-O2-C3", "value_degrees": 113.4}
{"angle": "O2-C3-N4", "value_degrees": 113.0}
{"angle": "O2-C3-C5", "value_degrees": 109.1}
{"angle": "N4-C3-C5", "value_degrees": 109.5}
{"angle": "C3-C5-O6", "value_degrees": 120.3}
{"angle": "C3-C5-N7", "value_degrees": 117.1}
{"angle": "O6-C5-N7", "value_degrees": 122.6}
{"angle": "C5-N7-C8", "value_degrees": 126.2}
{"angle": "C5-N7-C16", "value_degrees": 119.1}
{"angle": "C8-N7-C16", "value_degrees": 113.4}
{"angle": "N7-C8-C9", "value_degrees": 109.7}
{"angle": "C8-C9-C10", "value_degrees": 111.4}
{"angle": "C9-C10-N11", "value_degrees": 114.9}
{"angle": "C9-C10-C14", "value_degrees": 108.7}

CC(=O)/C=C/C=C/C=C\S

{"bond": "C1-C2", "length_angstrom": 1.509}
{"bond": "C2=O3", "length_angstrom": 1.218}
{"bond": "C2-C4", "length_angstrom": 1.474}
{"bond": "C4=C5", "length_angstrom": 1.347}
{"bond": "C5-C6", "length_angstrom": 1.442}
{"bond": "C6=C7", "length_angstrom": 1.350}
{"bond": "C7-C8", "length_angstrom": 1.441}
{"bond": "C8=C9", "length_angstrom": 1.345}
{"bond": "C9-S10", "length_angstrom": 1.752}
{"bond": "C1-H11", "length_angstrom": 1.090}
{"bond": "C1-H12", "length_angstrom": 1.090}
{"bond": "C1-H13", "length_angstrom": 1.085}
{"bond": "C4-H14", "length_angstrom": 1.083}
{"bond": "C5-H15", "length_angstrom": 1.085}
{"bond": "C6-H16", "length_angstrom": 1.085}
{"bond": "C7-H17", "length_angstrom": 1.086}
{"bond": "C8-H18", "length_angstrom": 1.083}
{"bond": "C9-H19", "length_angstrom": 1.079}
{"bond": "S10-H20", "length_angstrom": 1.334}

{"angle": "C1-C2-O3", "value_degrees": 121.0}
{"angle": "C1-C2-C4", "value_degrees": 119.3}
{"angle": "O3-C2-C4", "value_degrees": 119.7}
{"angle": "C2-C4-C5", "value_degrees": 124.6}
{"angle": "C4-C5-C6", "value_degrees": 123.6}
{"angle": "C5-C6-C7", "value_degrees": 123.0}
{"angle": "C6-C7-C8", "value_degrees": 123.7}
{"angle": "C7-C8-C9", "value_degrees": 124.8}
{"angle": "C8-C9-S10", "value_degrees": 123.6}

CC(=O)/C=C/C=C\C=C/S

{"bond": "C1-C2", "length_angstrom": 1.510}
{"bond": "C2=O3", "length_angstrom": 1.218}
{"bond": "C2-C4", "length_angstrom": 1.474}
{"bond": "C4=C5", "length_angstrom": 1.347}
{"bond": "C5-C6", "length_angstrom": 1.444}
{"bond": "C6=C7", "length_angstrom": 1.353}
{"bond": "C7-C8", "length_angstrom": 1.444}
{"bond": "C8=C9", "length_angstrom": 1.346}
{"bond": "C9-S10", "length_angstrom": 1.752}
{"bond": "C1-H11", "length_angstrom": 1.090}
{"bond": "C1-H12", "length_angstrom": 1.085}
{"bond": "C1-H13", "length_angstrom": 1.090}
{"bond": "C4-H14", "length_angstrom": 1.083}
{"bond": "C5-H15", "length_angstrom": 1.083}
{"bond": "C6-H16", "length_angstrom": 1.083}
{"bond": "C7-H17", "length_angstrom": 1.084}
{"bond": "C8-H18", "length_angstrom": 1.081}
{"bond": "C9-H19", "length_angstrom": 1.080}
{"bond": "S10-H20", "length_angstrom": 1.334}

{"angle": "C1-C2-O3", "value_degrees": 121.0}
{"angle": "C1-C2-C4", "value_degrees": 119.2}
{"angle": "O3-C2-C4", "value_degrees": 119.7}
{"angle": "C2-C4-C5", "value_degrees": 124.5}
{"angle": "C4-C5-C6", "value_degrees": 122.8}
{"angle": "C5-C6-C7", "value_degrees": 125.7}
{"angle": "C6-C7-C8", "value_degrees": 126.3}
{"angle": "C7-C8-C9", "value_degrees": 124.0}
{"angle": "C8-C9-S10", "value_degrees": 123.7}